# Geometry and vibrations, calculated (gas phase, Å, at the energy minimum)

## CSC[C@H](CCN)N(C)C, C7H18N2S

Harmonic vibrations (cm^-1): 42, 57, 83, 95, 128, 157, 182, 191, 239, 245, 265, 282, 330, 346, 369, 426, 460, 511, 521, 727, 756, 795, 814, 872, 898, 918, 971, 975, 1014, 1053, 1065, 1070, 1099, 1116, 1129, 1160, 1190, 1206, 1248, 1266, 1293, 1318, 1341, 1358, 1390, 1391, 1403, 1410, 1442, 1463, 1469, 1477, 1487, 1489, 1493, 1498, 1506, 1512, 1525, 1668, 2951, 2967, 3018, 3030, 3033, 3041, 3047, 3070, 3072, 3076, 3080, 3100, 3119, 3126, 3127, 3144, 3488, 3574
Zero-point energy: 6.898 eV
Entropy at 298.15 K (vibrations below 60 cm^-1 counted as 60): 476.9 J/(mol K)
Rotational constants (GHz): 1.463, 0.677, 0.558

28
C7H18N2S
C 0.492 -0.813 -3.389
S -0.844 -1.569 -2.449
C -1.095 -0.278 -1.211
C -0.022 -0.240 -0.112
C -0.209 -1.398 0.863
C 0.921 -1.554 1.881
N 0.935 -0.610 2.995
N 0.064 1.058 0.574
C 0.684 2.078 -0.251
C -1.204 1.534 1.101
H 0.719 -1.484 -4.214
H 0.178 0.149 -3.791
H 1.388 -0.686 -2.785
H -2.076 -0.475 -0.777
H -1.158 0.675 -1.738
H 0.954 -0.377 -0.586
H -1.164 -1.302 1.387
H -0.277 -2.308 0.261
H 0.888 -2.560 2.298
H 1.878 -1.469 1.358
H 0.853 0.326 2.617
H 0.126 -0.764 3.582
H 1.655 1.729 -0.598
H 0.837 2.976 0.346
H 0.084 2.361 -1.129
H -1.660 0.773 1.731
H -1.923 1.814 0.319
H -1.022 2.415 1.716

## CSC[C@H](Cl)CCC(=O)O, C6H11ClO2S

Harmonic vibrations (cm^-1): 38, 47, 59, 97, 118, 174, 205, 209, 259, 280, 326, 382, 392, 509, 545, 623, 663, 692, 719, 780, 809, 842, 892, 969, 986, 1010, 1055, 1077, 1129, 1157, 1206, 1212, 1241, 1291, 1315, 1335, 1354, 1363, 1419, 1431, 1466, 1468, 1478, 1481, 1503, 1806, 3042, 3053, 3056, 3063, 3100, 3108, 3111, 3133, 3137, 3147, 3769
Zero-point energy: 4.595 eV
Entropy at 298.15 K (vibrations below 60 cm^-1 counted as 60): 460.4 J/(mol K)
Rotational constants (GHz): 1.108, 0.640, 0.466

21
C6H11ClO2S
C 2.322 0.746 1.454
S 2.656 -0.542 0.238
C 1.270 -1.651 0.566
C -0.094 -1.030 0.316
Cl -1.337 -2.253 0.789
C -0.321 -0.602 -1.121
C -1.631 0.132 -1.343
C -1.675 1.472 -0.662
O -0.784 1.974 -0.023
O -2.859 2.084 -0.851
H 1.437 1.322 1.193
H 3.187 1.405 1.450
H 2.215 0.312 2.447
H 1.412 -2.510 -0.092
H 1.326 -2.004 1.595
H -0.256 -0.195 0.991
H 0.514 0.040 -1.402
H -0.289 -1.487 -1.758
H -1.802 0.309 -2.406
H -2.483 -0.450 -0.991
H -2.807 2.929 -0.387